Vibrations of NC(=O)[C@@H]1COC(=O)[C@@H]1[N+](=O)[O-], C5H6N2O5, calculated (isolated molecules, harmonic)

Vibrational wavenumbers, cm⁻¹: 46, 64, 81, 146, 170, 184, 217, 311, 366, 403, 438, 476, 536, 573, 604, 635, 697, 713, 762, 820, 874, 926, 951, 1013, 1066, 1072, 1107, 1155, 1205, 1230, 1270, 1298, 1308, 1331, 1388, 1409, 1415, 1525, 1617, 1650, 1770, 1860, 3062, 3114, 3170, 3184, 3582, 3710
Zero-point energy: 3.503 eV
Entropy at 298.15 K (vibrations below 60 cm^-1 counted as 60): 429.7 J/(mol K)
Rotational constants (GHz): 1.405, 0.913, 0.659